Enthalpies of homolysis of C#CCNC(=O)CCO (calculated, isolated molecules, 298.15 K, machine-learned potential, ±0.02 eV)

bond: radicals formed | enthalpy of homolysis (eV)
C-H: C#C[CH]NC(=O)CCO + hydrogen atom, [H] | 3.580
C-N: C#C[CH2] + [NH]C(=O)CCO | 3.629
C-C: C#CCNC([CH2])=O + [CH2]O | 3.732
C-C: C#CCN[C]=O + [CH2]CO | 3.954
C-H: C#CCNC(=O)C[CH]O + hydrogen atom, [H] | 4.074
C-H: C#CCNC(=O)[CH]CO + hydrogen atom, [H] | 4.171
C-O: C#CCNC(=O)C[CH2] + hydroxyl radical, [OH] | 4.204
C-N: C#CC[NH] + O=[C]CCO | 4.261
O-H: C#CCNC(=O)CC[O] + hydrogen atom, [H] | 4.664
N-H: C#CC[N]C(=O)CCO + hydrogen atom, [H] | 4.743
C-C: [C]#C + [CH2]NC(=O)CCO | 5.048
C-H: [C]#CCNC(=O)CCO + hydrogen atom, [H] | 5.803